# Proton affinities (computed, isolated molecules, 298.15 K, machine-learned potential, ±0.5 kcal/mol)

## NCc1ccc(Cl)[nH]1

| ion formed | atom | proton affinity (kcal/mol) |
| --- | --- | --- |
| [NH3+]Cc1ccc(Cl)[nH]1 | N | 215.3 |

## NCc1ccc(N)[nH]1

| ion formed | atom | proton affinity (kcal/mol) |
| --- | --- | --- |
| Nc1ccc(C[NH3+])[nH]1 | N | 221.4 |
| NCc1ccc([NH3+])[nH]1 | N | 212.3 |